Computed conformers of C#C[C@@H]1[C@H](NN)[C@H](S)[C@]1(F)COCOC(F)(F)F (gas phase, atoms numbered as in the SMILES, hydrogens last, from a machine-learned potential, ±0.1 kcal/mol):

conformer: shape, ΔE (kcal/mol)
1: C3-C4-N5-N6 86°; C4-N5-N6-H23 35°; C4-C7-S8-H26 -58°; C7-C9-C11-O12 -175°; C9-C11-O12-C13 149°, 0.00
2: C3-C4-N5-N6 73°; C4-N5-N6-H23 -87°; C4-C7-S8-H26 52°; C7-C9-C11-O12 59°; C9-C11-O12-C13 -155°, 0.73
3: C3-C4-N5-N6 73°; C4-N5-N6-H23 -88°; C4-C7-S8-H26 -161°; C7-C9-C11-O12 59°; C9-C11-O12-C13 97°, 1.34
4: C3-C4-N5-N6 -171°; C4-N5-N6-H23 40°; C4-C7-S8-H26 -43°; C7-C9-C11-O12 64°; C9-C11-O12-C13 99°, 1.41
5: C3-C4-N5-N6 172°; C4-N5-N6-H23 82°; C4-C7-S8-H26 -21°; C7-C9-C11-O12 -175°; C9-C11-O12-C13 -96°, 2.40